**Bond lengths and angles (computed, gas phase, atoms numbered as in the SMILES, hydrogens last)**

N#C[C@@H]([SiH3])Cc1ccc(Cl)cc1:

{"bond": "N1#C2", "length_angstrom": 1.158}
{"bond": "C2-C3", "length_angstrom": 1.457}
{"bond": "C3-Si4", "length_angstrom": 1.902}
{"bond": "C3-C5", "length_angstrom": 1.549}
{"bond": "C5-C6", "length_angstrom": 1.504}
{"bond": "C6:C7", "length_angstrom": 1.396}
{"bond": "C7:C8", "length_angstrom": 1.389}
{"bond": "C8:C9", "length_angstrom": 1.389}
{"bond": "C9-Cl10", "length_angstrom": 1.730}
{"bond": "C9:C11", "length_angstrom": 1.387}
{"bond": "C11:C12", "length_angstrom": 1.390}
{"bond": "C12:C6", "length_angstrom": 1.394}

{"angle": "N1-C2-C3", "value_degrees": 178.4}
{"angle": "C2-C3-Si4", "value_degrees": 109.3}
{"angle": "C2-C3-C5", "value_degrees": 111.5}
{"angle": "Si4-C3-C5", "value_degrees": 113.7}
{"angle": "C3-C5-C6", "value_degrees": 113.4}
{"angle": "C5-C6-C7", "value_degrees": 120.9}
{"angle": "C5-C6-C12", "value_degrees": 120.5}
{"angle": "C7-C6-C12", "value_degrees": 118.6}
{"angle": "C6-C7-C8", "value_degrees": 120.9}
{"angle": "C7-C8-C9", "value_degrees": 119.2}
{"angle": "C8-C9-Cl10", "value_degrees": 119.5}
{"angle": "C8-C9-C11", "value_degrees": 121.1}
{"angle": "Cl10-C9-C11", "value_degrees": 119.5}
{"angle": "C9-C11-C12", "value_degrees": 119.0}

CC(=O)N[C@H]1CC[C@@H](N(C)C)CC1:

{"bond": "C1-C2", "length_angstrom": 1.510}
{"bond": "C2=O3", "length_angstrom": 1.220}
{"bond": "C2-N4", "length_angstrom": 1.358}
{"bond": "N4-C5", "length_angstrom": 1.451}
{"bond": "C5-C6", "length_angstrom": 1.527}
{"bond": "C6-C7", "length_angstrom": 1.525}
{"bond": "C7-C8", "length_angstrom": 1.530}
{"bond": "C8-N9", "length_angstrom": 1.468}
{"bond": "N9-C10", "length_angstrom": 1.454}
{"bond": "N9-C11", "length_angstrom": 1.454}
{"bond": "C8-C12", "length_angstrom": 1.531}
{"bond": "C12-C13", "length_angstrom": 1.525}
{"bond": "C13-C5", "length_angstrom": 1.523}

{"angle": "C1-C2-O3", "value_degrees": 121.8}
{"angle": "C1-C2-N4", "value_degrees": 115.7}
{"angle": "O3-C2-N4", "value_degrees": 122.4}
{"angle": "C2-N4-C5", "value_degrees": 122.0}
{"angle": "N4-C5-C6", "value_degrees": 111.6}
{"angle": "N4-C5-C13", "value_degrees": 109.9}
{"angle": "C6-C5-C13", "value_degrees": 111.5}
{"angle": "C5-C6-C7", "value_degrees": 110.6}
{"angle": "C6-C7-C8", "value_degrees": 111.3}
{"angle": "C7-C8-N9", "value_degrees": 111.7}
{"angle": "C7-C8-C12", "value_degrees": 107.3}
{"angle": "N9-C8-C12", "value_degrees": 111.2}
{"angle": "C8-N9-C10", "value_degrees": 111.3}
{"angle": "C8-N9-C11", "value_degrees": 111.7}

CC(=O)N[C@H]1CC[C@H](N(C)C)CC1:

{"bond": "C1-C2", "length_angstrom": 1.509}
{"bond": "C2=O3", "length_angstrom": 1.220}
{"bond": "C2-N4", "length_angstrom": 1.358}
{"bond": "N4-C5", "length_angstrom": 1.451}
{"bond": "C5-C6", "length_angstrom": 1.526}
{"bond": "C6-C7", "length_angstrom": 1.525}
{"bond": "C7-C8", "length_angstrom": 1.532}
{"bond": "C8-N9", "length_angstrom": 1.464}
{"bond": "N9-C10", "length_angstrom": 1.451}
{"bond": "N9-C11", "length_angstrom": 1.452}
{"bond": "C8-C12", "length_angstrom": 1.525}
{"bond": "C12-C13", "length_angstrom": 1.526}
{"bond": "C13-C5", "length_angstrom": 1.521}

{"angle": "C1-C2-O3", "value_degrees": 121.9}
{"angle": "C1-C2-N4", "value_degrees": 115.7}
{"angle": "O3-C2-N4", "value_degrees": 122.3}
{"angle": "C2-N4-C5", "value_degrees": 121.8}
{"angle": "N4-C5-C6", "value_degrees": 111.6}
{"angle": "N4-C5-C13", "value_degrees": 110.1}
{"angle": "C6-C5-C13", "value_degrees": 110.9}
{"angle": "C5-C6-C7", "value_degrees": 110.9}
{"angle": "C6-C7-C8", "value_degrees": 110.5}
{"angle": "C7-C8-N9", "value_degrees": 115.8}
{"angle": "C7-C8-C12", "value_degrees": 109.8}
{"angle": "N9-C8-C12", "value_degrees": 111.1}
{"angle": "C8-N9-C10", "value_degrees": 112.1}
{"angle": "C8-N9-C11", "value_degrees": 114.4}

O=C(Oc1cccnc1)C1CCCCC1:

{"bond": "O1=C2", "length_angstrom": 1.199}
{"bond": "C2-O3", "length_angstrom": 1.369}
{"bond": "O3-C4", "length_angstrom": 1.386}
{"bond": "C4:C5", "length_angstrom": 1.385}
{"bond": "C5:C6", "length_angstrom": 1.387}
{"bond": "C6:C7", "length_angstrom": 1.390}
{"bond": "C7:N8", "length_angstrom": 1.335}
{"bond": "N8:C9", "length_angstrom": 1.333}
{"bond": "C2-C10", "length_angstrom": 1.504}
{"bond": "C10-C11", "length_angstrom": 1.536}
{"bond": "C11-C12", "length_angstrom": 1.524}
{"bond": "C12-C13", "length_angstrom": 1.525}
{"bond": "C13-C14", "length_angstrom": 1.525}
{"bond": "C14-C15", "length_angstrom": 1.524}
{"bond": "C9:C4", "length_angstrom": 1.387}
{"bond": "C15-C10", "length_angstrom": 1.524}

{"angle": "O1-C2-O3", "value_degrees": 123.5}
{"angle": "O1-C2-C10", "value_degrees": 126.4}
{"angle": "O3-C2-C10", "value_degrees": 110.2}
{"angle": "C2-O3-C4", "value_degrees": 118.2}
{"angle": "O3-C4-C5", "value_degrees": 122.9}
{"angle": "O3-C4-C9", "value_degrees": 117.1}
{"angle": "C5-C4-C9", "value_degrees": 119.9}
{"angle": "C4-C5-C6", "value_degrees": 117.2}
{"angle": "C5-C6-C7", "value_degrees": 119.2}
{"angle": "C6-C7-N8", "value_degrees": 123.5}
{"angle": "C7-N8-C9", "value_degrees": 117.2}
{"angle": "N8-C9-C4", "value_degrees": 122.9}
{"angle": "C2-C10-C11", "value_degrees": 109.0}
{"angle": "C2-C10-C15", "value_degrees": 111.2}

CC[P@@](C)c1ccc(P(C)C)c(S(C)(=O)=O)c1:

{"bond": "C1-C2", "length_angstrom": 1.524}
{"bond": "C2-P3", "length_angstrom": 1.844}
{"bond": "P3-C4", "length_angstrom": 1.838}
{"bond": "P3-C5", "length_angstrom": 1.835}
{"bond": "C5:C6", "length_angstrom": 1.392}
{"bond": "C6:C7", "length_angstrom": 1.393}
{"bond": "C7:C8", "length_angstrom": 1.396}
{"bond": "C8-P9", "length_angstrom": 1.847}
{"bond": "P9-C10", "length_angstrom": 1.836}
{"bond": "P9-C11", "length_angstrom": 1.835}
{"bond": "C8:C12", "length_angstrom": 1.410}
{"bond": "C12-S13", "length_angstrom": 1.778}
{"bond": "S13-C14", "length_angstrom": 1.764}
{"bond": "S13=O15", "length_angstrom": 1.435}
{"bond": "S13=O16", "length_angstrom": 1.435}
{"bond": "C12:C17", "length_angstrom": 1.389}
{"bond": "C17:C5", "length_angstrom": 1.397}

{"angle": "C1-C2-P3", "value_degrees": 112.1}
{"angle": "C2-P3-C4", "value_degrees": 99.2}
{"angle": "C2-P3-C5", "value_degrees": 99.6}
{"angle": "C4-P3-C5", "value_degrees": 100.4}
{"angle": "P3-C5-C6", "value_degrees": 119.3}
{"angle": "P3-C5-C17", "value_degrees": 123.1}
{"angle": "C6-C5-C17", "value_degrees": 117.6}
{"angle": "C5-C6-C7", "value_degrees": 121.3}
{"angle": "C6-C7-C8", "value_degrees": 122.0}
{"angle": "C7-C8-P9", "value_degrees": 121.6}
{"angle": "C7-C8-C12", "value_degrees": 116.1}
{"angle": "P9-C8-C12", "value_degrees": 122.2}
{"angle": "C8-P9-C10", "value_degrees": 101.3}
{"angle": "C8-P9-C11", "value_degrees": 100.4}

N#Cc1ccc([C@@H](O)/C=C/C(=O)C(F)(F)F)cc1:

{"bond": "N1#C2", "length_angstrom": 1.158}
{"bond": "C2-C3", "length_angstrom": 1.435}
{"bond": "C3:C4", "length_angstrom": 1.394}
{"bond": "C4:C5", "length_angstrom": 1.389}
{"bond": "C5:C6", "length_angstrom": 1.391}
{"bond": "C6-C7", "length_angstrom": 1.516}
{"bond": "C7-O8", "length_angstrom": 1.414}
{"bond": "C7-C9", "length_angstrom": 1.495}
{"bond": "C9=C10", "length_angstrom": 1.335}
{"bond": "C10-C11", "length_angstrom": 1.475}
{"bond": "C11=O12", "length_angstrom": 1.206}
{"bond": "C11-C13", "length_angstrom": 1.542}
{"bond": "C13-F14", "length_angstrom": 1.318}
{"bond": "C13-F15", "length_angstrom": 1.338}
{"bond": "C13-F16", "length_angstrom": 1.338}
{"bond": "C6:C17", "length_angstrom": 1.396}
{"bond": "C17:C18", "length_angstrom": 1.385}
{"bond": "C18:C3", "length_angstrom": 1.398}

{"angle": "N1-C2-C3", "value_degrees": 179.9}
{"angle": "C2-C3-C4", "value_degrees": 119.8}
{"angle": "C2-C3-C18", "value_degrees": 119.8}
{"angle": "C4-C3-C18", "value_degrees": 120.3}
{"angle": "C3-C4-C5", "value_degrees": 119.5}
{"angle": "C4-C5-C6", "value_degrees": 120.5}
{"angle": "C5-C6-C7", "value_degrees": 120.7}
{"angle": "C5-C6-C17", "value_degrees": 119.7}
{"angle": "C7-C6-C17", "value_degrees": 119.6}
{"angle": "C6-C7-O8", "value_degrees": 112.0}
{"angle": "C6-C7-C9", "value_degrees": 109.9}
{"angle": "O8-C7-C9", "value_degrees": 108.4}
{"angle": "C7-C9-C10", "value_degrees": 124.2}
{"angle": "C9-C10-C11", "value_degrees": 119.6}